Conformers (computed, isolated molecules, atoms numbered as in the SMILES, hydrogens last, ±0.4 kJ/mol)

C[S@@](=O)[C@@H](Br)CCc1ccc(C#N)cc1:

conformer	shape	ΔE (kJ/mol)
1	C1-S2-C4-Br5 71°; S2-C4-C6-C7 175°; C4-C6-C7-C8 -56°; C6-C7-C8-C9 -69°	0.00
2	C1-S2-C4-Br5 70°; S2-C4-C6-C7 74°; C4-C6-C7-C8 56°; C6-C7-C8-C9 75°	1.50
3	C1-S2-C4-Br5 74°; S2-C4-C6-C7 -58°; C4-C6-C7-C8 180°; C6-C7-C8-C9 -83°	2.85
4	C1-S2-C4-Br5 72°; S2-C4-C6-C7 -75°; C4-C6-C7-C8 59°; C6-C7-C8-C9 62°	4.15
5	C1-S2-C4-Br5 70°; S2-C4-C6-C7 171°; C4-C6-C7-C8 -180°; C6-C7-C8-C9 82°	4.57

C[S@@](=O)[C@H](Br)CCc1ccc(C#N)cc1:

conformer	shape	ΔE (kJ/mol)
1	C1-S2-C4-Br5 71°; S2-C4-C6-C7 -164°; C4-C6-C7-C8 56°; C6-C7-C8-C9 -112°	0.00
2	C1-S2-C4-Br5 76°; S2-C4-C6-C7 -65°; C4-C6-C7-C8 -62°; C6-C7-C8-C9 106°	1.68
3	C1-S2-C4-Br5 -56°; S2-C4-C6-C7 -173°; C4-C6-C7-C8 57°; C6-C7-C8-C9 -105°	2.02
4	C1-S2-C4-Br5 71°; S2-C4-C6-C7 -160°; C4-C6-C7-C8 -178°; C6-C7-C8-C9 94°	2.56

CN(C)[C@@H](CCl)CC=O:

conformer	shape	ΔE (kJ/mol)
1	C1-N2-C4-C5 -60°; N2-C4-C5-Cl6 -168°; N2-C4-C7-C8 47°; C4-C7-C8-O9 -130°	0.00
2	C1-N2-C4-C5 -58°; N2-C4-C5-Cl6 84°; N2-C4-C7-C8 165°; C4-C7-C8-O9 -5°	1.97
3	C1-N2-C4-C5 156°; N2-C4-C5-Cl6 87°; N2-C4-C7-C8 165°; C4-C7-C8-O9 -5°	4.13
4	C1-N2-C4-C5 -42°; N2-C4-C5-Cl6 -62°; N2-C4-C7-C8 160°; C4-C7-C8-O9 0°	6.83
5	C1-N2-C4-C5 161°; N2-C4-C5-Cl6 -59°; N2-C4-C7-C8 160°; C4-C7-C8-O9 0°	7.51